## Acidities (calculated, gas phase, 298.15 K, ±0.5 kcal/mol)

### CC(=O)CCN(C)[N+](=O)[O-]

ion formed: atom, deprotonation enthalpy (kcal/mol)
- CC(=O)[CH-]CN(C)[N+](=O)[O-]: C, 349.0
- [CH2-]C(=O)CCN(C)[N+](=O)[O-]: C, 354.4

### CC(=O)CN(C)[N+](=O)[O-]

- CC(=O)[CH-]N(C)[N+](=O)[O-]: C, 345.9
- [CH2-]C(=O)CN(C)[N+](=O)[O-]: C, 353.1

### CC(=O)NCN(C)[N+](=O)[O-]

- CC(=O)[N-]CN(C)[N+](=O)[O-]: N, 346.8
- [CH2-]C(=O)NCN(C)[N+](=O)[O-]: C, 363.5